**Electron affinities of radicals (calculated, isolated molecules, 298.15 K, machine-learned potential, ±0.02 eV)**

radical                              anion                                 electron affinity (eV)
NC(=O)[C]1NCCS1                      NC(=O)[C-]1NCCS1                      1.069
O=C1[CH]CCN1c1ccccc1                 O=C1[CH-]CCN1c1ccccc1                 1.780
C#Cc1cncc(C([CH2])=O)c1              C#Cc1cncc(C([CH2-])=O)c1              2.415
C[Si](C)(C)N1CCCC1C(Cl)c1ncc([S])o1  C[Si](C)(C)N1CCCC1C(Cl)c1ncc([S-])o1  2.774
[NH]C(=O)C1NCCS1                     [NH-]C(=O)C1NCCS1                     3.234
CC(C)c1cccc(S(=O)(=O)[N]CN(C)C)c1    CC(C)c1cccc(S(=O)(=O)[N-]CN(C)C)c1    3.273
[C]#Cc1cncc(C(C)=O)c1                [C-]#Cc1cncc(C(C)=O)c1                3.643